Enthalpies of isomers of C6H11NO4 (calculated, isolated molecules, 298.15 K, from a machine-learned potential, ±2 kJ/mol)

isomer: ΔH relative to the lowest isomer listed (kJ/mol)
COCC(=O)N(C)CC(=O)O: 30
COC(=O)CC(=O)N(C)CO: 0